# Geometry (computed, isolated molecules, Å, at the energy minimum)

28
C13H14O
H 2.00 -1.42 2.25
C -2.26 -1.51 -2.34
C -0.55 2.41 1.50
C 1.78 -0.23 0.51
C -1.12 -1.92 -3.03
C 0.26 -1.40 -1.11
H 2.14 2.46 3.27
C 0.56 2.18 1.91
H 2.38 -1.34 -1.22
H 1.68 0.77 0.10
H -3.02 -0.72 -0.49
C 0.12 -1.86 -2.42
H -1.21 -2.28 -4.04
H -3.23 -1.55 -2.82
H -2.63 2.62 1.77
H -2.15 1.92 0.22
C -1.89 2.66 0.98
C 1.62 -1.37 -0.44
C 1.94 -0.42 1.82
C -0.89 -0.99 -0.43
H 1.77 -2.31 0.10
H -1.95 3.65 0.51
C -2.14 -1.04 -1.04
H 2.64 2.09 1.61
H -0.80 -0.61 0.58
H 1.00 -2.18 -2.96
O 2.04 0.51 2.80
C 1.90 1.87 2.39
SMILES: CC#CCO/C=C/Cc1ccccc1